Conformers, computed (gas phase, atoms numbered as in the SMILES, hydrogens last, ±0.1 kcal/mol):

CSCNC(=O)OCS

{"conformer": "1", "shape": "C1-S2-C3-N4 -64°; S2-C3-N4-C5 100°; C3-N4-C5-O6 12°; N4-C5-O7-C8 176°; C5-O7-C8-S9 -75°", "energy_above_the_lowest_kcal_per_mol": 0.00}
{"conformer": "2", "shape": "C1-S2-C3-N4 -65°; S2-C3-N4-C5 102°; C3-N4-C5-O6 10°; N4-C5-O7-C8 -174°; C5-O7-C8-S9 76°", "energy_above_the_lowest_kcal_per_mol": 0.42}
{"conformer": "3", "shape": "C1-S2-C3-N4 66°; S2-C3-N4-C5 -98°; C3-N4-C5-O6 167°; N4-C5-O7-C8 178°; C5-O7-C8-S9 -77°", "energy_above_the_lowest_kcal_per_mol": 1.60}
{"conformer": "4", "shape": "C1-S2-C3-N4 -68°; S2-C3-N4-C5 -73°; C3-N4-C5-O6 166°; N4-C5-O7-C8 -177°; C5-O7-C8-S9 78°", "energy_above_the_lowest_kcal_per_mol": 2.92}

CSCOC(=O)NCC(C)(C)C

{"conformer": "1", "shape": "C1-S2-C3-O4 85°; S2-C3-O4-C5 -93°; C3-O4-C5-O6 -5°; O4-C5-N7-C8 -178°; C5-N7-C8-C9 99°", "energy_above_the_lowest_kcal_per_mol": 0.00}
{"conformer": "2", "shape": "C1-S2-C3-O4 -70°; S2-C3-O4-C5 -83°; C3-O4-C5-O6 -11°; O4-C5-N7-C8 -178°; C5-N7-C8-C9 98°", "energy_above_the_lowest_kcal_per_mol": 0.27}
{"conformer": "3", "shape": "C1-S2-C3-O4 77°; S2-C3-O4-C5 -99°; C3-O4-C5-O6 -5°; O4-C5-N7-C8 177°; C5-N7-C8-C9 -101°", "energy_above_the_lowest_kcal_per_mol": 0.32}
{"conformer": "4", "shape": "C1-S2-C3-O4 -70°; S2-C3-O4-C5 -86°; C3-O4-C5-O6 -9°; O4-C5-N7-C8 175°; C5-N7-C8-C9 -99°", "energy_above_the_lowest_kcal_per_mol": 0.54}
{"conformer": "5", "shape": "C1-S2-C3-O4 78°; S2-C3-O4-C5 -100°; C3-O4-C5-O6 -3°; O4-C5-N7-C8 -11°; C5-N7-C8-C9 -96°", "energy_above_the_lowest_kcal_per_mol": 1.40}

CSCOC(=O)NCCc1ccccc1

{"conformer": "1", "shape": "C1-S2-C3-O4 98°; S2-C3-O4-C5 -84°; C3-O4-C5-O6 -8°; O4-C5-N7-C8 -18°; C5-N7-C8-C9 -68°", "energy_above_the_lowest_kcal_per_mol": 0.00}
{"conformer": "2", "shape": "C1-S2-C3-O4 -70°; S2-C3-O4-C5 179°; C3-O4-C5-O6 2°; O4-C5-N7-C8 -168°; C5-N7-C8-C9 79°", "energy_above_the_lowest_kcal_per_mol": 0.19}
{"conformer": "3", "shape": "C1-S2-C3-O4 -71°; S2-C3-O4-C5 175°; C3-O4-C5-O6 1°; O4-C5-N7-C8 -169°; C5-N7-C8-C9 76°", "energy_above_the_lowest_kcal_per_mol": 0.21}
{"conformer": "4", "shape": "C1-S2-C3-O4 -67°; S2-C3-O4-C5 -161°; C3-O4-C5-O6 2°; O4-C5-N7-C8 -166°; C5-N7-C8-C9 75°", "energy_above_the_lowest_kcal_per_mol": 0.22}
{"conformer": "5", "shape": "C1-S2-C3-O4 72°; S2-C3-O4-C5 -102°; C3-O4-C5-O6 -3°; O4-C5-N7-C8 -11°; C5-N7-C8-C9 -108°", "energy_above_the_lowest_kcal_per_mol": 0.31}

CSCOC(=O)NCF

{"conformer": "1", "shape": "C1-S2-C3-O4 71°; S2-C3-O4-C5 -179°; C3-O4-C5-O6 0°; O4-C5-N7-C8 -169°; C5-N7-C8-F9 86°", "energy_above_the_lowest_kcal_per_mol": 0.00}
{"conformer": "2", "shape": "C1-S2-C3-O4 80°; S2-C3-O4-C5 -98°; C3-O4-C5-O6 -2°; O4-C5-N7-C8 13°; C5-N7-C8-F9 80°", "energy_above_the_lowest_kcal_per_mol": 0.03}
{"conformer": "3", "shape": "C1-S2-C3-O4 -71°; S2-C3-O4-C5 -175°; C3-O4-C5-O6 0°; O4-C5-N7-C8 -168°; C5-N7-C8-F9 85°", "energy_above_the_lowest_kcal_per_mol": 0.07}
{"conformer": "4", "shape": "C1-S2-C3-O4 70°; S2-C3-O4-C5 -171°; C3-O4-C5-O6 -3°; O4-C5-N7-C8 -16°; C5-N7-C8-F9 -75°", "energy_above_the_lowest_kcal_per_mol": 0.58}

CSCOC(=O)NCNC(C)=O

{"conformer": "1", "shape": "C1-S2-C3-O4 -78°; S2-C3-O4-C5 95°; C3-O4-C5-O6 17°; O4-C5-N7-C8 23°; C5-N7-C8-N9 57°", "energy_above_the_lowest_kcal_per_mol": 0.00}
{"conformer": "2", "shape": "C1-S2-C3-O4 -77°; S2-C3-O4-C5 95°; C3-O4-C5-O6 17°; O4-C5-N7-C8 23°; C5-N7-C8-N9 58°", "energy_above_the_lowest_kcal_per_mol": 0.02}
{"conformer": "3", "shape": "C1-S2-C3-O4 68°; S2-C3-O4-C5 168°; C3-O4-C5-O6 -1°; O4-C5-N7-C8 167°; C5-N7-C8-N9 -69°", "energy_above_the_lowest_kcal_per_mol": 0.41}
{"conformer": "4", "shape": "C1-S2-C3-O4 -69°; S2-C3-O4-C5 -176°; C3-O4-C5-O6 2°; O4-C5-N7-C8 -168°; C5-N7-C8-N9 68°", "energy_above_the_lowest_kcal_per_mol": 0.54}
{"conformer": "5", "shape": "C1-S2-C3-O4 78°; S2-C3-O4-C5 -99°; C3-O4-C5-O6 -2°; O4-C5-N7-C8 169°; C5-N7-C8-N9 -67°", "energy_above_the_lowest_kcal_per_mol": 4.26}

CSCOC(=O)NCO

{"conformer": "1", "shape": "C1-S2-C3-O4 78°; S2-C3-O4-C5 -99°; C3-O4-C5-O6 -2°; O4-C5-N7-C8 170°; C5-N7-C8-O9 -66°", "energy_above_the_lowest_kcal_per_mol": 0.00}
{"conformer": "2", "shape": "C1-S2-C3-O4 -71°; S2-C3-O4-C5 -169°; C3-O4-C5-O6 0°; O4-C5-N7-C8 -170°; C5-N7-C8-O9 65°", "energy_above_the_lowest_kcal_per_mol": 0.94}
{"conformer": "3", "shape": "C1-S2-C3-O4 72°; S2-C3-O4-C5 -171°; C3-O4-C5-O6 0°; O4-C5-N7-C8 -171°; C5-N7-C8-O9 65°", "energy_above_the_lowest_kcal_per_mol": 1.00}
{"conformer": "4", "shape": "C1-S2-C3-O4 71°; S2-C3-O4-C5 172°; C3-O4-C5-O6 -1°; O4-C5-N7-C8 10°; C5-N7-C8-O9 66°", "energy_above_the_lowest_kcal_per_mol": 2.46}